Bond lengths and angles (computed, gas phase, atoms numbered as in the SMILES, hydrogens last)

O=C1OC[C@H](C2CCC2)[C@H]1CCl:

bond,length (Å)
O1=C2,1.196
C2-O3,1.352
O3-C4,1.439
C4-C5,1.530
C5-C6,1.514
C6-C7,1.546
C7-C8,1.545
C8-C9,1.545
C5-C10,1.526
C10-C11,1.519
C11-Cl12,1.785
C10-C2,1.524
C9-C6,1.546

angle,value (degrees)
O1-C2-O3,122.8
O1-C2-C10,127.4
O3-C2-C10,109.8
C2-O3-C4,110.4
O3-C4-C5,105.9
C4-C5-C6,111.6
C4-C5-C10,101.8
C6-C5-C10,111.2
C5-C6-C7,118.3
C5-C6-C9,118.8
C7-C6-C9,88.3
C6-C7-C8,88.1
C7-C8-C9,88.4
C8-C9-C6,88.1

O=C1OC[C@H](C2CCC2)[C@@H]1F:

bond,length (Å)
O1=C2,1.193
C2-O3,1.353
O3-C4,1.440
C4-C5,1.528
C5-C6,1.508
C6-C7,1.545
C7-C8,1.545
C8-C9,1.545
C5-C10,1.513
C10-F11,1.390
C10-C2,1.530
C9-C6,1.547

angle,value (degrees)
O1-C2-O3,123.5
O1-C2-C10,127.8
O3-C2-C10,108.7
C2-O3-C4,110.4
O3-C4-C5,105.5
C4-C5-C6,114.9
C4-C5-C10,101.1
C6-C5-C10,115.7
C5-C6-C7,118.9
C5-C6-C9,118.6
C7-C6-C9,88.1
C6-C7-C8,88.1
C7-C8-C9,88.2
C8-C9-C6,88.0

O=C1OC[C@H](C2CCC2)[C@H]1S:

bond,length (Å)
O1=C2,1.196
C2-O3,1.351
O3-C4,1.438
C4-C5,1.529
C5-C6,1.515
C6-C7,1.546
C7-C8,1.545
C8-C9,1.545
C5-C10,1.525
C10-S11,1.818
C10-C2,1.519
C9-C6,1.546

angle,value (degrees)
O1-C2-O3,123.1
O1-C2-C10,127.3
O3-C2-C10,109.6
C2-O3-C4,110.3
O3-C4-C5,105.6
C4-C5-C6,111.9
C4-C5-C10,101.2
C6-C5-C10,110.8
C5-C6-C7,118.4
C5-C6-C9,118.4
C7-C6-C9,88.4
C6-C7-C8,88.2
C7-C8-C9,88.5
C8-C9-C6,88.2

O=C1OC[C@H]([C@H]2CO2)[C@H]1Br:

bond,length (Å)
O1=C2,1.193
C2-O3,1.352
O3-C4,1.440
C4-C5,1.525
C5-C6,1.512
C6-C7,1.463
C7-O8,1.434
C5-C9,1.518
C9-Br10,1.945
C9-C2,1.522
O8-C6,1.421

angle,value (degrees)
O1-C2-O3,123.5
O1-C2-C9,127.7
O3-C2-C9,108.8
C2-O3-C4,110.7
O3-C4-C5,105.7
C4-C5-C6,113.4
C4-C5-C9,101.3
C6-C5-C9,109.2
C5-C6-C7,123.3
C5-C6-O8,116.9
C7-C6-O8,59.6
C6-C7-O8,58.7
C7-O8-C6,61.7
C5-C9-Br10,111.7